Calculated reaction enthalpies from bond strengths (gas phase, 298.15 K, bond dissociation enthalpies in kJ/mol, from a machine-learned potential, ±2 kJ/mol)

CC(=O)N1CCC(C=O)CC1=O + C (methane) → CC=O (acetaldehyde) + CC(=O)N1CCCCC1=O
Broken: C-C in CC(=O)N1CCC(C=O)CC1=O 334.3, C-H in C (methane) 438.0
Formed: C-C in CC=O (acetaldehyde) 353.0, C-H in CC(=O)N1CCCCC1=O 407.6
ΔH = 772.3 - 760.6 = 11.7 kJ/mol